Computed deprotonation enthalpies (gas phase, 298.15 K, ±0.7 kcal/mol):

O=C(Oc1c(CNc2ccco2)c[nH]c1Cl)c1cccnn1:

ion formed	atom	deprotonation enthalpy (kcal/mol)
O=C(Oc1c(CNc2ccco2)c[n-]c1Cl)c1cccnn1	N	334.2
O=C(Oc1c(C[N-]c2ccco2)c[nH]c1Cl)c1cccnn1	N	351.5

O=C(Oc1ccc(C(F)F)cc1C(=O)O)c1ccnnc1:

ion formed	atom	deprotonation enthalpy (kcal/mol)
O=C(Oc1ccc(C(F)F)cc1C(=O)[O-])c1ccnnc1	O	321.8

O=C(Oc1ccc(NO)cn1)c1nnon1:

ion formed	atom	deprotonation enthalpy (kcal/mol)
O=C(Oc1ccc([N-]O)cn1)c1nnon1	N	341.6
O=C(Oc1ccc(N[O-])cn1)c1nnon1	O	346.5